**Conformers (computed, isolated molecules, atoms numbered as in the SMILES, hydrogens last, ±0.4 kJ/mol)**

N[C@@H](C=O)CS:

conformer  shape                                                                    ΔE (kJ/mol)
1          H7-N1-C2-C3 161°; N1-C2-C3-O4 143°; N1-C2-C5-S6 -55°; C2-C5-S6-H13 -73°  0.0
2          H7-N1-C2-C3 79°; N1-C2-C3-O4 9°; N1-C2-C5-S6 66°; C2-C5-S6-H13 -50°      2.2
3          H7-N1-C2-C3 56°; N1-C2-C3-O4 138°; N1-C2-C5-S6 -58°; C2-C5-S6-H13 -75°   3.1
4          H7-N1-C2-C3 -75°; N1-C2-C3-O4 119°; N1-C2-C5-S6 170°; C2-C5-S6-H13 72°   5.0
5          H7-N1-C2-C3 -76°; N1-C2-C3-O4 140°; N1-C2-C5-S6 64°; C2-C5-S6-H13 -72°   6.4

CNc1ccc(NS(=O)(=O)C2CCCCC2)c2ccccc12:

conformer  shape                                                                                       ΔE (kJ/mol)
1          C1-N2-C3-C4 10°; C5-C6-N7-S8 54°; C6-N7-S8-O9 171°; N7-S8-C11-C12 -169°; S8 on C11 axial    0.0
2          C1-N2-C3-C4 -11°; C5-C6-N7-S8 -96°; C6-N7-S8-O9 176°; N7-S8-C11-C12 -165°; S8 on C11 axial  0.9
3          C1-N2-C3-C4 -10°; C5-C6-N7-S8 -61°; C6-N7-S8-O9 -170°; N7-S8-C11-C12 -68°                   15.8
4          C1-N2-C3-C4 -10°; C5-C6-N7-S8 -58°; C6-N7-S8-O9 173°; N7-S8-C11-C12 -66°                    17.2
5          C1-N2-C3-C4 -10°; C5-C6-N7-S8 -58°; C6-N7-S8-O9 45°; N7-S8-C11-C12 60°                      17.3

BrC1(Cc2cncc(NCc3cccnc3)c2)CCCC1:

conformer  shape                                                                                           ΔE (kJ/mol)
1          Br1-C2-C3-C4 -62°; C2-C3-C4-C5 102°; C7-C8-N9-C10 -163°; C8-N9-C10-C11 54°; N9-C10-C11-C12 31°  0.0
2          Br1-C2-C3-C4 -180°; C2-C3-C4-C5 98°; C7-C8-N9-C10 173°; C8-N9-C10-C11 72°; N9-C10-C11-C12 34°   0.6
3          Br1-C2-C3-C4 67°; C2-C3-C4-C5 89°; C7-C8-N9-C10 -162°; C8-N9-C10-C11 56°; N9-C10-C11-C12 30°    2.0
4          Br1-C2-C3-C4 68°; C2-C3-C4-C5 90°; C7-C8-N9-C10 -165°; C8-N9-C10-C11 177°; N9-C10-C11-C12 58°   7.3

C1OC[C@@H]2CNC[C@@H]2S1:

conformer  shape                                ΔE (kJ/mol)
1          C5 on C4 equatorial; C7 on C8 axial  0.0
2          differs in other angles              7.5
3          differs in other angles              10.6
4          differs in other angles              11.4